Bond dissociation enthalpies of CC(=O)Nc1ccco1, calculated (isolated molecules, 298.15 K, ±0.02 eV)

bond,radicals formed,bond dissociation enthalpy (eV)
C-C,[CH3] + O=[C]Nc1ccco1,3.874
C-N,C[C]=O + [NH]c1ccco1,3.101
C-N,CC([NH])=O + [c]1ccco1,5.087
C-H,[CH2]C(=O)Nc1ccco1 + [H],4.235
N-H,CC(=O)[N]c1ccco1 + [H],3.719
C-H,CC(=O)Nc1[c]cco1 + [H],5.271
C-H,CC(=O)Nc1c[c]co1 + [H],5.192
C-H,CC(=O)Nc1cc[c]o1 + [H],5.235